Tautomeric equilibria, computed (isolated molecules, 298.15 K, machine-learned potential, ±0.02 eV):

tautomer A: tautomer B, ΔH (A to B) (eV), ΔG (A to B) (eV)
- CC(C)CC(=O)Nc1ccncn1: CC(C)C=C(O)N=c1ccnc[nH]1, 1.378, 1.376
- CC(C)CC(=O)Nc1ccncn1: CC(C)C=C(O)N=c1cc[nH]cn1, 1.503, 1.497
- CC(C)CC(=O)Nc1ccncn1: CC(C)CC(=O)N=c1ccnc[nH]1, 0.377, 0.396
- CC(C)CC(=O)Nc1ccncn1: CC(C)CC(=O)N=c1cc[nH]cn1, 0.944, 0.926
- NC(=O)c1cccc(O)n1: N=C(O)c1cccc(=O)[nH]1, 0.700, 0.711
- NC(=O)c1cccc(O)n1: NC(=O)c1cccc(=O)[nH]1, 0.134, 0.128
- NC(=O)c1cccc(O)n1: N=C(O)c1cccc(O)n1, 0.520, 0.548
- CC(=O)CC=C(O)Cc1ccc(N)cc1: CC(=O)CCC(=O)Cc1ccc(N)cc1, -0.398, -0.433
- CC(=O)CC=C(O)Cc1ccc(N)cc1: C=C(O)CC=C(O)Cc1ccc(N)cc1, 0.569, 0.593
- CC(=O)CC=C(O)Cc1ccc(N)cc1: C=C(O)CCC(=O)Cc1ccc(N)cc1, 0.194, 0.176
- CC(=O)CC=C(O)Cc1ccc(N)cc1: CC(O)=CC=C(O)Cc1ccc(N)cc1, 0.328, 0.330
- CC(=O)NC1CC(=O)N(C(C)=O)C1: C=C(O)NC1C=C(O)N(C(=C)O)C1, 2.943, 3.002
- CC(=O)NC1CC(=O)N(C(C)=O)C1: C=C(O)N1CC(N=C(C)O)C=C1O, 2.540, 2.625
- CC(=O)NC1CC(=O)N(C(C)=O)C1: C=C(O)N1CC(N=C(C)O)CC1=O, 1.249, 1.295
- CC(=O)NC1CC(=O)N(C(C)=O)C1: C=C(O)NC1C=C(O)N(C(C)=O)C1, 1.756, 1.807
- COC(=O)C(CO)N(C)c1nnsn1: COC(O)=C(CO)N(C)c1nnsn1, 0.903, 0.883
- C=CNC(C=C)C(=O)O: C=CC(N=CC)=C(O)O, 0.448, 0.431
- C=CNC(C=C)C(=O)O: C=CC(N=CC)C(=O)O, -0.178, -0.201
- C=CNC(C=C)C(=O)O: C=CNC(C=C)=C(O)O, 0.702, 0.696
- C#CC(NB(O)O)C(=O)O: C#CC(NB(O)O)=C(O)O, 0.510, 0.506
- CC(=O)NCN=CCCc1ccccc1: C=C(O)NCN=CCCc1ccccc1, 1.108, 1.190
- CC(=O)NCN=CCCc1ccccc1: CC(O)=NCN=CCCc1ccccc1, 0.562, 0.622
- NC(C(=O)NCC=O)c1ccccc1: NC(C(O)=NCC=O)c1ccccc1, 0.604, 0.588
- NC(C(=O)NCC=O)c1ccccc1: NC(=C(O)NC=CO)c1ccccc1, 1.198, 1.164
- NC(C(=O)NCC=O)c1ccccc1: N=C(c1ccccc1)C(O)NCC=O, 0.871, 0.888
- NC(C(=O)NCC=O)c1ccccc1: NC(=C(O)NCC=O)c1ccccc1, 0.933, 0.961
- O=C(O)C1CC(=O)N(C(=O)O)C1: O=C(O)N1CC(=C(O)O)CC1=O, 1.027, 0.997
- O=C(O)C1CC(=O)N(C(=O)O)C1: O=C(O)N1CC(=C(O)O)C=C1O, 1.797, 1.736
- O=C(O)C1CC(=O)N(C(=O)O)C1: O=C(O)C1C=C(O)N(C(=O)O)C1, 0.866, 0.860